Relaxed molecules, computed positions (Å). Atoms in the order of the SMILES, hydrogens last

CC#Cc1ccc(C(C)(C)C)s1

Bonds of each atom but hydrogen, with their lengths:
C1: C2 1.457, H13 1.089, H14 1.088, H15 1.088
C2: C1 1.457, C3 1.209
C3: C2 1.209, C4 1.415
C4: C3 1.415, C5 1.371, S12 1.728
C5: C4 1.371, C6 1.419, H16 1.079
C6: C5 1.419, C7 1.369, H17 1.078
C7: C6 1.369, C8 1.511, S12 1.726
C8: C7 1.511, C9 1.527, C10 1.532, C11 1.532
C9: C8 1.527, H18 1.091, H19 1.091, H20 1.090
C10: C8 1.532, H21 1.090, H22 1.090, H23 1.091
C11: C8 1.532, H24 1.090, H25 1.091, H26 1.090
S12: C4 1.728, C7 1.726

Triple bond: C2#C3
Aromatic bonds: C4:C5, C4:S12, C5:C6, C6:C7, C7:S12

Angles: C1–C2–C3 179°, C2–C3–C4 180°, C3–C4–C5 128°, C3–C4–S12 121°, C5–C4–S12 111°, C4–C5–C6 113°, C5–C6–C7 114°, C6–C7–C8 129°, C6–C7–S12 110°, C8–C7–S12 121°, C7–C8–C9 110°, C7–C8–C10 110°, C7–C8–C11 110°, C9–C8–C10 109°, C9–C8–C11 109°, C10–C8–C11 109°, C4–S12–C7 93°

atom x y z
C1 3.159 4.758 0.900
C2 2.336 3.623 0.502
C3 1.653 2.685 0.161
C4 0.853 1.584 -0.228
C5 0.240 1.361 -1.434
C6 -0.491 0.145 -1.463
C7 -0.436 -0.556 -0.288
C8 -1.081 -1.877 0.063
C9 -1.874 -2.400 -1.132
C10 -2.033 -1.692 1.249
C11 -0.004 -2.901 0.434
S12 0.526 0.289 0.869
H13 2.595 5.687 0.828
H14 3.497 4.645 1.928
H15 4.036 4.841 0.261
H16 0.319 2.050 -2.260
H17 -1.039 -0.196 -2.327
H18 -1.227 -2.562 -1.995
H19 -2.336 -3.353 -0.872
H20 -2.665 -1.706 -1.417
H21 -2.809 -0.964 1.011
H22 -2.510 -2.641 1.496
H23 -1.498 -1.340 2.132
H24 0.686 -3.054 -0.396
H25 -0.469 -3.857 0.679
H26 0.572 -2.571 1.298

O[C@@H]1CCC=C[C@@H]1c1ccc(F)cc1

Bonds of each atom but hydrogen, with their lengths:
O1: C2 1.416, H15 0.961
C2: O1 1.416, C3 1.519, C7 1.542, H16 1.091
C3: C2 1.519, C4 1.526, H17 1.094, H18 1.089
C4: C3 1.526, C5 1.501, H19 1.092, H20 1.094
C5: C4 1.501, C6 1.336, H21 1.083
C6: C5 1.336, C7 1.504, H22 1.083
C7: C2 1.542, C6 1.504, C8 1.516, H23 1.093
C8: C7 1.516, C9 1.397, C14 1.396
C9: C8 1.397, C10 1.390, H24 1.082
C10: C9 1.390, C11 1.383, H25 1.080
C11: C10 1.383, F12 1.343, C13 1.382
F12: C11 1.343
C13: C11 1.382, C14 1.392, H26 1.079
C14: C8 1.396, C13 1.392, H27 1.081

Double bond: C5=C6
Aromatic bonds: C8:C9, C8:C14, C9:C10, C10:C11, C11:C13, C13:C14

Angles: O1–C2–C3 112°, O1–C2–C7 112°, C3–C2–C7 111°, C2–C3–C4 110°, C3–C4–C5 112°, C4–C5–C6 124°, C5–C6–C7 124°, C2–C7–C6 110°, C2–C7–C8 112°, C6–C7–C8 112°, C7–C8–C9 120°, C7–C8–C14 122°, C9–C8–C14 118°, C8–C9–C10 121°, C9–C10–C11 118°, C10–C11–F12 119°, C10–C11–C13 122°, F12–C11–C13 119°, C11–C13–C14 119°, C8–C14–C13 121°

atom x y z
O1 -1.851 -0.797 -1.449
C2 -0.566 -1.295 -1.125
C3 -0.563 -2.095 0.166
C4 0.773 -2.811 0.341
C5 1.934 -1.918 0.013
C6 1.812 -0.746 -0.616
C7 0.500 -0.181 -1.086
C8 0.053 1.008 -0.259
C9 -0.697 2.024 -0.857
C10 -1.166 3.107 -0.122
C11 -0.871 3.163 1.228
F12 -1.319 4.205 1.948
C13 -0.127 2.184 1.859
C14 0.332 1.108 1.105
H15 -2.085 -0.136 -0.792
H16 -0.308 -1.962 -1.949
H17 -0.740 -1.417 1.006
H18 -1.387 -2.807 0.144
H19 0.875 -3.186 1.361
H20 0.807 -3.693 -0.306
H21 2.921 -2.258 0.303
H22 2.695 -0.146 -0.800
H23 0.623 0.175 -2.112
H24 -0.917 1.965 -1.915
H25 -1.745 3.896 -0.579
H26 0.087 2.270 2.913
H27 0.928 0.344 1.584